## Geometry (calculated, isolated molecules, Å, at the energy minimum)

### CC(C)(C)[C@@H](CO)CC(F)(F)F, C8H15F3O

27
CC(C)(C)[C@@H](CO)CC(F)(F)F
H 0.9468 -3.0415 0.4279
H 2.4817 0.1606 -0.3306
C -0.4041 0.0373 -0.4079
H 1.6617 -1.3089 2.0777
C 0.6531 -0.9134 0.2182
C 1.9846 -0.7884 -0.5281
H 1.0499 1.4831 -1.0980
H -2.0293 -1.0237 0.5402
F -0.1640 3.5566 -1.5750
H 0.0011 -2.5986 -0.9940
C -0.7934 2.4149 -1.2746
H 0.3100 1.9130 0.4389
H -0.0134 -0.7821 2.2897
H -2.0685 1.6298 1.3074
H 1.2314 0.3867 1.8725
F -1.8821 2.7648 -0.5571
C -1.7678 0.0020 0.2933
H 1.8454 -0.8877 -1.6066
C 0.1183 1.4710 -0.5380
C 0.8902 -0.6345 1.7025
H 2.6611 -1.5796 -0.2043
H -2.5354 0.3697 -0.3892
O -1.8045 0.7320 1.5120
F -1.2457 1.8992 -2.4238
H -0.5765 -0.3362 -1.4232
H -0.7314 -2.5654 0.6140
C 0.1806 -2.3608 0.0560

Rotational constants (GHz): 1.410, 0.592, 0.516

### CC(C)(C)[C@@H](CO)Cc1ccc(F)cc1, C13H19FO

34
CC(C)(C)[C@@H](CO)Cc1ccc(F)cc1
H 1.8488 -2.4596 0.1645
C 1.1614 2.5260 0.5781
H 0.5021 0.2552 -1.7067
C 0.3148 1.8024 -0.2602
H -1.9998 -1.8529 -1.6747
H -1.3200 -0.3139 -0.0417
C -0.2878 4.4133 0.4590
H 1.4265 -0.7404 2.8511
C 0.6205 0.3765 -0.6295
H -1.5105 1.8824 -1.3868
C -0.8429 2.4255 -0.7296
H -0.9032 -4.0508 -0.0543
O 1.2906 -0.8896 1.9146
F -0.5802 5.6797 0.8058
C 0.8694 3.8365 0.9451
H -0.5366 -1.3749 -2.5423
H 1.5207 4.4045 1.5926
C -0.1854 -2.0654 -0.4969
C -0.8490 -3.0781 0.4364
H -1.8670 -2.7761 0.6912
H 1.7405 -1.8856 -1.5031
C -0.9447 -2.0880 -1.8261
C -1.1552 3.7325 -0.3763
C -0.0562 -0.5383 1.6024
C 1.2584 -2.5061 -0.7477
H -0.8827 -3.0792 -2.2776
C -0.2800 -0.6343 0.1011
H -0.7522 -1.1931 2.1295
H -2.0462 4.2232 -0.7390
H -0.2583 0.4889 1.9177
H 1.2641 -3.5334 -1.1160
H -0.2818 -3.2016 1.3585
H 1.6609 0.1594 -0.3918
H 2.0609 2.0553 0.9527

Rotational constants (GHz): 1.337, 0.283, 0.260

### CC(C)(C)C[C@@H](CO)C(N)=O, C8H17NO2

28
CC(C)(C)C[C@@H](CO)C(N)=O
H 2.5053 0.4214 0.5288
C -1.2981 -1.6641 -0.2537
O 2.0497 2.3816 0.4535
H -0.7841 -1.7451 -2.9222
O -0.1356 2.7064 2.1258
H 1.4330 -1.7668 0.0864
C -0.6553 -0.7586 -2.4747
C 1.8703 1.1241 1.0660
H -2.2631 -1.1545 -0.3054
H -1.0807 1.0224 -0.5255
H 0.0959 -0.2188 -3.0522
C -0.2298 -0.8779 -1.0125
C 1.1013 -1.6230 -0.9427
H 0.3772 -0.3417 1.4788
H -1.0326 -1.8044 0.7963
H 1.4832 2.9845 0.9502
C -0.1005 0.5441 -0.4466
H 1.8798 -1.0770 -1.4771
H 1.0066 -2.6097 -1.3982
N -1.6545 1.0456 2.2021
H 0.5719 1.1269 -1.0785
H -1.9561 0.1492 1.8702
H -1.6003 -0.2204 -2.5626
H 2.1983 1.1490 2.1095
C 0.4208 0.6430 1.0041
H -2.3191 1.6535 2.6447
H -1.4233 -2.6571 -0.6870
C -0.4603 1.5676 1.8230

Rotational constants (GHz): 1.520, 0.742, 0.590

### CC(C)(C)C[C@@H](CO)CCl, C8H17ClO

27
CC(C)(C)C[C@@H](CO)CCl
C 0.7496 -1.0056 0.0613
H 0.1754 3.0212 -0.5629
C -2.1184 1.6151 -0.2809
H 1.3630 -0.3870 0.7241
C 0.5538 -2.3504 0.7560
H 0.1697 1.7578 -1.7937
H 0.1497 -2.1741 1.7523
C -0.6140 -0.3437 -0.1675
H -2.8678 1.0675 0.2927
Cl 0.8723 -2.3554 -2.3418
H -0.1765 -2.9423 0.1994
H -0.9341 -0.5427 -1.1943
H -2.3074 1.4370 -1.3404
H 1.9177 -3.5753 0.1229
C -0.4888 1.4570 1.5861
C -0.7095 1.1659 0.1029
H 0.5043 1.1542 1.9192
H 1.6403 -0.2204 -1.7587
H 1.3301 1.6987 -0.4582
H -1.3547 -0.8332 0.4738
O 1.7617 -3.0725 0.9250
C 1.5751 -1.1513 -1.2058
C 0.3034 1.9505 -0.7276
H -2.2549 2.6795 -0.0857
H -0.5895 2.5253 1.7821
H -1.2254 0.9320 2.1967
H 2.5746 -1.5077 -0.9772

Rotational constants (GHz): 1.570, 0.639, 0.535

### CC(C)(C)C[C@@H](CO)c1ccco1, C11H18O2

31
CC(C)(C)C[C@@H](CO)c1ccco1
H 2.7035 1.2973 -0.6392
C 1.6335 -0.5386 -0.1868
H -3.1890 0.2072 3.2059
H -0.8150 1.6207 -2.6711
H -0.0376 1.7656 -0.3497
H 2.0195 -1.6052 1.6488
C -1.4014 0.4115 0.4588
H 3.2835 0.4505 0.7973
O -1.9408 -0.8389 0.3723
H -0.0600 -1.1102 -1.3869
C 2.5837 -1.4489 -0.9653
C 0.4726 -0.1896 -1.1332
C -1.4382 1.2479 -1.8601
C 2.3899 0.7199 0.2328
H -3.1895 -1.9777 1.5668
H 2.0698 -2.3517 -1.2993
C -1.8312 1.0205 1.5951
H 2.9793 -0.9397 -1.8456
C -0.5471 0.8572 -0.6753
H -1.5611 2.0112 1.9166
H 1.7805 1.3635 0.8676
C -2.7026 -1.0239 1.4853
H -1.9715 0.3614 -2.2191
O -2.3378 2.2917 -1.5465
C -2.6765 0.0789 2.2696
H 0.9113 0.1816 -2.0649
H 3.4260 -1.7512 -0.3416
H 0.5917 -2.1795 0.7817
H -2.8304 2.0274 -0.7643
C 1.1584 -1.2893 1.0575
H 0.5265 -0.6699 1.6929

Rotational constants (GHz): 1.052, 0.606, 0.467

### CC(C)[C@@H](CO)CC(=O)O, C7H14O3

24
CC(C)[C@@H](CO)CC(=O)O
H -2.1771 -1.7970 -0.6881
C -1.3950 0.0245 1.0398
H -2.3374 0.0891 0.4932
H -1.3607 -0.9508 1.5309
H 1.9523 0.1115 0.2720
O -1.3675 0.9776 2.0878
C 1.2738 1.7774 1.3225
H 0.9680 -1.7651 -2.5859
H -0.3757 1.0217 -0.5623
C 0.8875 -0.8688 -1.9713
H -1.3292 -2.3057 -2.1417
H -1.2570 1.8477 1.6937
C 1.0712 0.3609 0.8647
H -1.8880 -0.6418 -1.9904
H 2.3861 2.8121 2.4021
C -0.2152 0.1446 0.0735
O 2.3158 1.8781 2.1674
H 1.1021 -0.2816 1.7460
H 0.5503 -0.0531 -2.6135
C -1.4576 -1.4814 -1.4406
O 0.6337 2.7407 0.9774
H 0.2420 -1.9260 -0.2215
H 1.8876 -0.6243 -1.6183
C -0.1099 -1.0903 -0.8375

Rotational constants (GHz): 1.954, 0.836, 0.663